Deprotonation enthalpies of O=C(C=CCc1ccccc1)C[N+](=O)[O-] (calculated, isolated molecules, 298.15 K, ±3 kJ/mol)

ion formed	atom	deprotonation enthalpy (kJ/mol)
O=C(C=CCc1ccccc1)[CH-][N+](=O)[O-]	C	1380.4